Tautomeric equilibria, calculated (gas phase, 298.15 K, machine-learned potential, ±2 kJ/mol)

{"tautomer_a": "N#CC(N)=C(O)O", "tautomer_b": "N#CC(N)C(=O)O", "delta_h_a_to_b_kj_per_mol": -48.6, "delta_g_a_to_b_kj_per_mol": -50.6, "b_at_equilibrium": ">99"}
{"tautomer_a": "N#CC(=N)C(O)O", "tautomer_b": "N#CC(N)C(=O)O", "delta_h_a_to_b_kj_per_mol": -83.3, "delta_g_a_to_b_kj_per_mol": -83.1, "b_at_equilibrium": ">99"}
{"tautomer_a": "N#CC(N=C1CC=CS1)C(=O)O", "tautomer_b": "N#CC(Nc1cccs1)C(=O)O", "delta_h_a_to_b_kj_per_mol": -24.4, "delta_g_a_to_b_kj_per_mol": -24.6, "b_at_equilibrium": ">99"}
{"tautomer_a": "N#CC(N=C1CC=CS1)=C(O)O", "tautomer_b": "N#CC(Nc1cccs1)C(=O)O", "delta_h_a_to_b_kj_per_mol": -59.6, "delta_g_a_to_b_kj_per_mol": -61.2, "b_at_equilibrium": ">99"}
{"tautomer_a": "N#CC(=Nc1cccs1)C(O)O", "tautomer_b": "N#CC(Nc1cccs1)C(=O)O", "delta_h_a_to_b_kj_per_mol": -66.5, "delta_g_a_to_b_kj_per_mol": -67.1, "b_at_equilibrium": ">99"}
{"tautomer_a": "N#CC(Nc1cccs1)=C(O)O", "tautomer_b": "N#CC(Nc1cccs1)C(=O)O", "delta_h_a_to_b_kj_per_mol": -46.8, "delta_g_a_to_b_kj_per_mol": -48.9, "b_at_equilibrium": ">99"}
{"tautomer_a": "N#CCC(NBr)=C(O)O", "tautomer_b": "N#CCC(NBr)C(=O)O", "delta_h_a_to_b_kj_per_mol": -77.1, "delta_g_a_to_b_kj_per_mol": -74.1, "b_at_equilibrium": ">99"}
{"tautomer_a": "N#CCC(NCl)=C(O)O", "tautomer_b": "N#CCC(NCl)C(=O)O", "delta_h_a_to_b_kj_per_mol": -68.5, "delta_g_a_to_b_kj_per_mol": -68.2, "b_at_equilibrium": ">99"}